Calculated geometry (isolated molecules, Å, at the energy minimum)

O=C(O[C@@H]1C[C@@H]2CNCC[C@@H]21)C1CCCC1, C13H21NO2

Rotational constants (GHz): 1.205, 0.298, 0.268

37
C13H21NO2
H 3.2151 2.5095 3.1804
H -2.5721 0.3805 0.4992
H 0.4093 -1.1319 -0.8905
C 2.3318 2.3452 2.5644
H -1.4549 1.1616 -1.5299
H -3.3518 -0.3569 -1.9065
C 1.2170 1.6646 3.3947
C 0.8266 0.3990 2.6249
H -3.2674 -1.9864 -0.0107
O -0.8180 -0.4627 1.1722
H 0.3610 2.3182 3.5436
H -1.5758 -2.3653 -0.4358
C -2.3441 -1.5941 -0.4296
H 0.7950 0.4877 -1.4566
C 0.1041 -0.3473 -1.5838
N -0.6986 -2.0624 -3.0853
C 2.6478 1.3816 1.4054
H 3.7072 1.3531 1.1565
H 1.5941 1.3758 4.3752
H -0.0420 -0.1395 -3.7284
H 2.1070 1.6911 0.5104
C -0.2599 0.6778 1.6174
H 2.0098 3.3143 2.1910
C -1.7924 -0.2897 0.1418
C -2.0885 -1.6261 -3.0756
C -2.3984 -0.8752 -1.7982
C -1.3199 0.1143 -1.2688
H 0.4888 -0.4118 3.2682
C 0.2021 -0.9183 -2.9882
O -0.5784 1.7702 1.2138
H 1.9535 -0.6858 1.0704
H -2.3077 -0.9611 -3.9257
C 2.1195 0.0276 1.8763
H -0.5142 -2.5769 -3.9347
H -2.7362 -2.5002 -3.1627
H 1.2185 -1.2575 -3.1847
H 2.8118 -0.4232 2.5896

CC(C)(C)C[C@@H](N)Cc1ccccc1, C13H21N

Rotational constants (GHz): 1.828, 0.282, 0.274

35
C13H21N
H -0.3378 -2.0552 -1.7819
C 0.4031 2.4322 0.1116
H -0.9763 3.1004 1.6073
H 1.8017 0.9819 0.8155
H 1.9694 -3.6199 0.7281
H 0.4672 -0.1283 -0.9123
C -0.2440 4.8133 -1.2239
C 0.9920 2.7471 -1.1152
H 1.3540 -2.4827 -1.4757
H 0.0564 -1.2866 1.8709
C -0.5149 3.3296 0.6551
H 1.1396 4.1509 -2.7274
H -1.6303 -3.0255 1.5838
N -1.3855 0.0373 -0.0291
C 0.3178 -2.7456 -1.2518
C 0.0637 -0.0778 0.1024
H -1.5471 5.1979 0.4377
H -1.8146 0.0313 0.8899
H -2.0738 -2.3277 0.0183
H 0.6386 -4.7730 0.5794
H 0.3768 1.1684 1.8323
H -0.4912 5.7313 -1.7378
C 0.6723 3.9248 -1.7791
C -1.4184 -3.0402 0.5123
H 1.7097 2.0632 -1.5515
H -1.6226 0.9281 -0.4498
H -1.6469 -4.0416 0.1427
H 0.7680 -3.7560 2.0162
H 1.5413 -1.3359 0.9473
H 0.1365 -3.7489 -1.6405
C 0.7195 1.1326 0.7947
C 0.0516 -2.7113 0.2509
C 0.4513 -1.3497 0.8492
C -0.8366 4.5129 -0.0038
C 0.9094 -3.7774 0.9340

O=[N+]([O-])c1cccc(C[SiH3])c1, C7H9NO2Si

Rotational constants (GHz): 1.790, 0.548, 0.449

20
C7H9NO2Si
C -0.2497 1.0417 -1.9585
H 1.8005 1.4253 -2.5404
C -1.0872 0.6230 -0.9312
H -2.6285 -2.5562 2.3769
H -0.4435 -2.7781 1.3815
Si -1.7471 -2.0944 1.2867
H 1.2490 0.0275 1.4532
H -2.4529 0.2595 1.3480
C -0.5762 0.2544 0.3159
H -1.0606 -0.0056 2.3864
H -0.6685 1.3256 -2.9128
C 1.6179 0.7282 -0.5271
N 3.0692 0.7865 -0.2984
H -2.3680 -2.4114 -0.0143
O 3.4866 0.4271 0.7926
H -2.1561 0.5837 -1.0961
C 1.1242 1.1013 -1.7662
C 0.8030 0.3058 0.5104
C -1.4824 -0.2353 1.4070
O 3.7703 1.1915 -1.2134